Conformers (calculated, gas phase, atoms numbered as in the SMILES, hydrogens last, ±0.4 kJ/mol)

C(/C=C/[C@@H]1CCCCN1)=C\c1cccc2ncoc12

conformer,shape,energy above the lowest (kJ/mol)
1,C10-C1-C2-C3 -180°; C2-C3-C4-C5 108°; C1-C10-C11-C12 9°; C3 on C4 equatorial,0.00
2,C10-C1-C2-C3 179°; C2-C3-C4-C5 -4°; C1-C10-C11-C12 178°; C3 on C4 equatorial,0.80
3,C10-C1-C2-C3 180°; C2-C3-C4-C5 -3°; C1-C10-C11-C12 2°; C3 on C4 equatorial,4.30
4,C10-C1-C2-C3 -178°; C2-C3-C4-C5 -106°; C1-C10-C11-C12 16°; C3 on C4 equatorial,8.60
5,C10-C1-C2-C3 34°; C2-C3-C4-C5 109°; C1-C10-C11-C12 -176°; C3 on C4 equatorial,10.44

C(/C=C\[C@@H]1CCCCN1)=C/c1cccc2ncoc12

conformer,shape,energy above the lowest (kJ/mol)
1,C10-C1-C2-C3 58°; C2-C3-C4-C5 -121°; C1-C10-C11-C12 -135°; C3 on C4 equatorial,0.00
2,C10-C1-C2-C3 -174°; C2-C3-C4-C5 -87°; C1-C10-C11-C12 38°; C3 on C4 equatorial,2.36
3,C10-C1-C2-C3 173°; C2-C3-C4-C5 -127°; C1-C10-C11-C12 -40°; C3 on C4 equatorial,3.33
4,C10-C1-C2-C3 174°; C2-C3-C4-C5 70°; C1-C10-C11-C12 138°; C3 on C4 equatorial,16.13

CCc1nc([N+](=O)[O-])nc2c1[C@@H](NC)CC2

conformer,shape,energy above the lowest (kJ/mol)
1,C1-C2-C3-N4 75°; N4-C5-N6-O7 126°; C11-C12-N13-C14 -178°,0.00
2,C1-C2-C3-N4 -75°; N4-C5-N6-O7 -55°; C11-C12-N13-C14 -176°,1.17
3,C1-C2-C3-N4 54°; N4-C5-N6-O7 -48°; C11-C12-N13-C14 -72°,1.95
4,C1-C2-C3-N4 -5°; N4-C5-N6-O7 179°; C11-C12-N13-C14 -175°,5.27
5,C1-C2-C3-N4 73°; N4-C5-N6-O7 0°; C11-C12-N13-C14 52°,5.69